Calculated reaction enthalpies from bond strengths (isolated molecules, 298.15 K, bond dissociation enthalpies in kcal/mol, from a machine-learned potential, ±0.6 kcal/mol)

Cc1cccc([N+](=O)[O-])c1C + ClCl → Cl + Cc1c(CCl)cccc1[N+](=O)[O-]
Broken: H-C in Cc1cccc([N+](=O)[O-])c1C 90.4, Cl-Cl in ClCl 57.8
Formed: H-Cl in Cl 103.0, C-Cl in Cc1c(CCl)cccc1[N+](=O)[O-] 71.7
ΔH = 148.2 - 174.7 = -26.5 kcal/mol

FC(F)(F)c1cccc(S)c1Br + CCl → C + FC(F)(F)c1c(Cl)ccc(S)c1Br
Broken: H-C in FC(F)(F)c1cccc(S)c1Br 114.4, C-Cl in CCl 83.6
Formed: H-C in C 104.7, C-Cl in FC(F)(F)c1c(Cl)ccc(S)c1Br 89.5
ΔH = 198.0 - 194.2 = 3.8 kcal/mol